Electron affinities of radicals (calculated, isolated molecules, 298.15 K, from a machine-learned potential, ±0.5 kcal/mol)

radical	anion	electron affinity (kcal/mol)
COC(=O)C1CN([NH])CCO1	COC(=O)C1CN([NH-])CCO1	11.4
[NH]C1=NOCC1	[NH-]C1=NOCC1	38.8
CC(=N)O[CH]C(C)=O	CC(=N)O[CH-]C(C)=O	44.4
C=CC1CC(C(C)=O)C[CH]C1=O	C=CC1CC(C(C)=O)C[CH-]C1=O	45.5
C=CC1C[C](C(C)=O)CCC1=O	C=CC1C[C-](C(C)=O)CCC1=O	45.9
C=C[C]1CC(C(C)=O)CCC1=O	C=C[C-]1CC(C(C)=O)CCC1=O	45.9
COOC(=O)[CH]c1cccs1	COOC(=O)[CH-]c1cccs1	50.4
[CH2]C(=O)COC(C)=N	[CH2-]C(=O)COC(C)=N	50.9
O=C(O)C1C[CH]C(=O)C(C(F)(F)F)C1	O=C(O)C1C[CH-]C(=O)C(C(F)(F)F)C1	51.8
O=C(O)[C]1CCC(=O)C(C(F)(F)F)C1	O=C(O)[C-]1CCC(=O)C(C(F)(F)F)C1	53.2
[CH2]C(=O)C1CCC(=O)C(C=C)C1	C=CC1CC(C([CH2-])=O)CCC1=O	53.4
[CH2]S(=O)(=O)c1ccc2nc(C=O)[nH]c2c1	[CH2-]S(=O)(=O)c1ccc2nc(C=O)[nH]c2c1	61.0
O=C1CCC(C(=O)O)C[C]1C(F)(F)F	O=C1CCC(C(=O)O)C[C-]1C(F)(F)F	61.4
C1=c2cnncc2=C[N]1	c1nncc2c[n-]cc12	67.2
[CH2]S(=O)(=O)c1nnns1	[CH2-]S(=O)(=O)c1nnns1	73.8
O=C(Br)[CH]C(F)F	O=C(Br)[CH-]C(F)F	80.1
[O]C(=O)C1CCC(=O)C(C(F)(F)F)C1	O=C([O-])C1CCC(=O)C(C(F)(F)F)C1	94.6
CS(=O)(=O)c1ccc2c(c1)[N]C(C=O)=N2	CS(=O)(=O)c1ccc2nc(C=O)[n-]c2c1	98.2